# Isomers, computed (isolated molecules, 298.15 K, from a machine-learned potential, ±0.3 kcal/mol)

## C11H19N5O3

{"isomer": "CC(C)[C@@H](O)c1nc([C@@H](N)N(C)C)cc([N+](=O)[O-])n1", "delta_h_relative_to_the_lowest_isomer_listed_kcal_per_mol": 0.0}
{"isomer": "CC(C)[C@@H](O)c1nc([C@H](N)N(C)C)cc([N+](=O)[O-])n1", "delta_h_relative_to_the_lowest_isomer_listed_kcal_per_mol": 0.1}

## C12H13ClOS

{"isomer": "C=C[C@@H](S/C=C/Cl)c1ccc(OC)cc1", "delta_h_relative_to_the_lowest_isomer_listed_kcal_per_mol": 0.9}
{"isomer": "C=C[C@@H](S/C=C\\Cl)c1ccc(OC)cc1", "delta_h_relative_to_the_lowest_isomer_listed_kcal_per_mol": 0.0}